Conformers, calculated (isolated molecules, atoms numbered as in the SMILES, hydrogens last, ±0.004 eV):

C=CO[C@@H](/C=C\[C@@H]1CO1)C(F)F

| conformer | shape | energy above the lowest (eV) |
| --- | --- | --- |
| 1 | C1-C2-O3-C4 -3°; C2-O3-C4-C5 77°; O3-C4-C5-C6 -155°; C5-C6-C7-C8 -147°; O3-C4-C10-F11 -179° | 0.000 |
| 2 | C1-C2-O3-C4 3°; C2-O3-C4-C5 79°; O3-C4-C5-C6 -148°; C5-C6-C7-C8 101°; O3-C4-C10-F11 -69° | 0.008 |
| 3 | C1-C2-O3-C4 -165°; C2-O3-C4-C5 77°; O3-C4-C5-C6 -123°; C5-C6-C7-C8 98°; O3-C4-C10-F11 -70° | 0.069 |
| 4 | C1-C2-O3-C4 0°; C2-O3-C4-C5 157°; O3-C4-C5-C6 -150°; C5-C6-C7-C8 94°; O3-C4-C10-F11 173° | 0.071 |

C=CO[C@@H](/C=C/[C@@H]1CO1)C1CC1

| conformer | shape | energy above the lowest (eV) |
| --- | --- | --- |
| 1 | C1-C2-O3-C4 -6°; C2-O3-C4-C5 81°; O3-C4-C5-C6 7°; C5-C6-C7-C8 71°; O3-C4-C10-C11 82° | 0.000 |
| 2 | C1-C2-O3-C4 -2°; C2-O3-C4-C5 75°; O3-C4-C5-C6 -143°; C5-C6-C7-C8 71°; O3-C4-C10-C11 -164° | 0.042 |
| 3 | C1-C2-O3-C4 -173°; C2-O3-C4-C5 68°; O3-C4-C5-C6 -122°; C5-C6-C7-C8 71°; O3-C4-C10-C11 153° | 0.062 |
| 4 | C1-C2-O3-C4 0°; C2-O3-C4-C5 159°; O3-C4-C5-C6 -136°; C5-C6-C7-C8 71°; O3-C4-C10-C11 -165° | 0.068 |
| 5 | C1-C2-O3-C4 -2°; C2-O3-C4-C5 80°; O3-C4-C5-C6 120°; C5-C6-C7-C8 69°; O3-C4-C10-C11 -38° | 0.072 |

C=CO[C@@H](/C=C/[C@H]1CO1)C1CC1

| conformer | shape | energy above the lowest (eV) |
| --- | --- | --- |
| 1 | C1-C2-O3-C4 -7°; C2-O3-C4-C5 80°; O3-C4-C5-C6 14°; C5-C6-C7-C8 -71°; O3-C4-C10-C11 -80° | 0.000 |
| 2 | C1-C2-O3-C4 -8°; C2-O3-C4-C5 83°; O3-C4-C5-C6 5°; C5-C6-C7-C8 -71°; O3-C4-C10-C11 -35° | 0.001 |
| 3 | C1-C2-O3-C4 -1°; C2-O3-C4-C5 77°; O3-C4-C5-C6 -133°; C5-C6-C7-C8 -70°; O3-C4-C10-C11 -38° | 0.004 |
| 4 | C1-C2-O3-C4 -173°; C2-O3-C4-C5 79°; O3-C4-C5-C6 5°; C5-C6-C7-C8 -72°; O3-C4-C10-C11 -36° | 0.027 |
| 5 | C1-C2-O3-C4 -1°; C2-O3-C4-C5 77°; O3-C4-C5-C6 -133°; C5-C6-C7-C8 37°; O3-C4-C10-C11 84° | 0.061 |